Geometry, calculated (gas phase, Å, at the energy minimum)

19
C7H9NO2
C 1.51 -1.48 0.00
O -1.28 1.96 0.42
O 1.07 0.59 1.08
H 3.53 -1.93 -0.34
H 0.18 0.47 -1.36
C -0.39 -1.24 1.49
H -0.81 -0.99 -1.20
N -1.08 -1.78 2.24
H -2.42 0.18 0.28
C -1.94 2.00 -0.85
C -1.63 0.72 -0.23
C 0.45 -0.53 0.49
H 3.17 -0.28 0.44
H -2.96 2.38 -0.82
C 2.81 -1.21 0.03
H -1.33 2.35 -1.67
H 1.14 -2.42 -0.39
C -0.45 -0.10 -0.68
H 0.43 1.32 1.07

Structure: C=C[C@](O)(C#N)C[C@@H]1CO1

17
C6H8ClNO
H 1.25 -1.57 1.81
C 1.30 -1.71 0.73
Cl 1.43 -3.46 0.44
H -0.34 1.48 1.79
N 1.99 1.61 -0.78
H -2.42 2.02 -1.76
H -2.25 0.34 -0.00
O -0.13 0.56 1.64
H -0.59 2.22 -1.77
C -1.37 0.82 -0.41
C -0.09 0.34 0.23
C 0.08 -1.16 0.03
C -1.46 1.74 -1.36
H -0.82 -1.65 0.43
H 2.22 -1.26 0.36
H 0.13 -1.37 -1.03
C 1.08 1.05 -0.34

Structure: C=C[C@](O)(C#N)CCCl

14
C5H6FNO
C 1.01 0.72 -0.91
N -2.11 1.64 0.23
C -1.20 -1.76 0.04
O 0.89 0.64 1.49
C -1.11 1.06 0.28
F 1.38 2.04 -0.78
H 0.86 -1.73 0.51
H 1.18 1.55 1.42
H -1.27 -2.84 0.03
C -0.04 -1.16 0.30
H 0.43 0.60 -1.83
H 1.91 0.11 -0.93
H -2.10 -1.19 -0.15
C 0.18 0.33 0.31

Structure: C=C[C@](O)(C#N)CF

21
C7H10N2O2
C -1.20 -1.11 -0.89
H -2.43 2.75 0.77
C 0.84 0.19 -0.47
O -0.07 -1.36 1.18
C 1.57 -3.17 -0.02
O -0.32 1.27 1.83
H 0.99 -2.30 -1.85
H -0.19 -0.49 1.60
C 0.94 -2.27 -0.77
C -1.39 3.06 0.65
H 1.27 0.16 -1.47
N -0.00 1.37 -0.40
H -0.31 1.78 -1.26
H -1.27 3.58 -0.29
C 0.11 -1.15 -0.19
H 1.50 -3.14 1.06
H 2.17 -3.94 -0.48
H 1.64 0.26 0.25
N -2.19 -1.03 -1.47
C -0.53 1.83 0.75
H -1.14 3.72 1.48

Structure: C=C[C@](O)(C#N)CNC(C)=O